## Computed reaction enthalpies from bond strengths (gas phase, 298.15 K, bond dissociation enthalpies in kJ/mol, from a machine-learned potential, ±2 kJ/mol)

CC(C)(C)C(=O)C1CO1 + hydrogen chloride, Cl → chloromethane, CCl + CC(C)C(=O)C1CO1: ΔH 30 kJ/mol
  broken: C-C in CC(C)(C)C(=O)C1CO1 326, Cl-H in hydrogen chloride, Cl 431
  formed: C-Cl in chloromethane, CCl 350, C-H in CC(C)C(=O)C1CO1 377

FCCCBr + hydrogen peroxide, OO → water, O + OC(F)CCBr: ΔH -306 kJ/mol
  broken: H-C in FCCCBr 419, O-O in hydrogen peroxide, OO 210
  formed: H-O in water, O 496, C-O in OC(F)CCBr 439